## Calculated geometry and vibrations (isolated molecules, Å, at the energy minimum)

### C[Si](C)(C)CC(=O)/C=C(/O)Br, C7H13BrO2Si

Harmonic vibrations (cm^-1): 17, 22, 48, 101, 130, 143, 156, 162, 172, 178, 189, 214, 224, 256, 311, 335, 351, 421, 531, 559, 594, 640, 678, 680, 699, 708, 723, 730, 790, 829, 838, 873, 877, 880, 954, 1047, 1140, 1180, 1212, 1271, 1290, 1292, 1299, 1396, 1451, 1456, 1459, 1460, 1469, 1471, 1476, 1658, 1736, 3026, 3028, 3029, 3047, 3107, 3111, 3112, 3112, 3112, 3114, 3119, 3186, 3808
Zero-point energy: 116.8 kcal/mol
Entropy at 298.15 K (vibrations below 60 cm^-1 counted as 60): 522.4 J/(mol K)
Rotational constants (GHz): 1.455, 0.298, 0.277

24
C7H13BrO2Si
C 0.5939 -1.8766 1.5531
Si 0.3694 -0.0464 1.2996
C 1.1366 0.9217 2.6989
C -1.4443 0.3721 1.1501
C 1.2673 0.4542 -0.2946
C 0.6735 -0.2238 -1.4910
O 1.0216 -1.3432 -1.8259
C -0.3873 0.5361 -2.1815
C -1.0951 0.1358 -3.2450
O -2.0400 0.9302 -3.7786
Br -0.9012 -1.5100 -4.1248
H 1.6413 -2.1217 1.7333
H 0.0134 -2.2253 2.4086
H 0.2736 -2.4310 0.6705
H 2.2062 0.7218 2.7746
H 1.0048 1.9951 2.5566
H 0.6799 0.6540 3.6528
H -1.9149 -0.1814 0.3365
H -1.9705 0.1215 2.0726
H -1.5950 1.4363 0.9614
H 1.2318 1.5408 -0.3925
H 2.3053 0.1349 -0.1925
H -0.6368 1.5201 -1.8074
H -2.4335 0.4846 -4.5349

### C[Si](C)(C)CC(=O)/C=C(\O)Br, C7H13BrO2Si

Harmonic vibrations (cm^-1): 16, 37, 65, 136, 141, 148, 154, 160, 170, 180, 201, 216, 238, 255, 300, 370, 402, 547, 606, 615, 669, 680, 691, 704, 722, 736, 768, 808, 827, 843, 874, 876, 881, 959, 1002, 1086, 1135, 1143, 1255, 1291, 1294, 1301, 1367, 1434, 1456, 1458, 1459, 1462, 1470, 1471, 1476, 1622, 1664, 2809, 3027, 3029, 3031, 3053, 3108, 3112, 3113, 3114, 3115, 3120, 3120, 3249
Zero-point energy: 117.0 kcal/mol
Entropy at 298.15 K (vibrations below 60 cm^-1 counted as 60): 512.4 J/(mol K)
Rotational constants (GHz): 1.445, 0.271, 0.250

24
C7H13BrO2Si
C -0.0123 -1.6372 1.6576
Si 0.9906 -0.6856 0.4124
C 1.3451 1.0384 1.0307
C 2.5829 -1.5718 0.0150
C 0.0005 -0.5743 -1.2082
C -1.2988 0.1161 -1.0076
O -2.3056 -0.5270 -0.6554
C -1.3538 1.5548 -1.1728
C -2.5353 2.1808 -0.9387
O -3.6355 1.5805 -0.5750
Br -2.7047 4.0430 -1.1231
H -0.9830 -1.1688 1.8212
H 0.5081 -1.6868 2.6154
H -0.1932 -2.6582 1.3201
H 1.9478 1.0001 1.9395
H 0.4255 1.5765 1.2627
H 1.8977 1.6213 0.2920
H 2.3905 -2.5724 -0.3740
H 3.1640 -1.0277 -0.7306
H 3.2008 -1.6750 0.9081
H 0.6121 -0.0508 -1.9445
H -0.1889 -1.5930 -1.5476
H -0.4858 2.1156 -1.4731
H -3.3685 0.6013 -0.5241

### C[Si](C)(C)CC(=O)/C=C(/O)C#N, C8H13NO2Si

Harmonic vibrations (cm^-1): 20, 23, 49, 103, 133, 142, 157, 162, 177, 180, 192, 208, 219, 229, 260, 296, 362, 378, 385, 545, 592, 642, 652, 676, 681, 700, 708, 725, 731, 790, 802, 833, 859, 875, 881, 883, 958, 1054, 1137, 1190, 1252, 1291, 1294, 1300, 1303, 1415, 1451, 1456, 1458, 1460, 1469, 1472, 1476, 1673, 1742, 2270, 3026, 3028, 3030, 3048, 3108, 3111, 3111, 3113, 3114, 3116, 3119, 3204, 3823
Zero-point energy: 122.0 kcal/mol
Entropy at 298.15 K (vibrations below 60 cm^-1 counted as 60): 523.6 J/(mol K)
Rotational constants (GHz): 1.532, 0.413, 0.378

25
C8H13NO2Si
C 2.2522 0.9095 -0.5804
Si 0.5198 0.7257 -1.2323
C 0.4515 1.0432 -3.0687
C -0.6444 1.8785 -0.3365
C -0.0351 -1.0701 -0.9498
C -0.0188 -1.4227 0.4997
O 0.9758 -1.8544 1.0559
C -1.2684 -1.1629 1.2526
C -1.3685 -1.3726 2.5725
O -2.5319 -1.1215 3.2223
C -0.3078 -1.8599 3.4134
N 0.3958 -2.2292 4.2564
H 2.3118 0.6031 0.4644
H 2.5888 1.9449 -0.6529
H 2.9491 0.2882 -1.1441
H 1.1153 0.3679 -3.6098
H 0.7591 2.0650 -3.2957
H -0.5582 0.9057 -3.4576
H -1.6760 1.7457 -0.6667
H -0.6135 1.7194 0.7423
H -0.3685 2.9173 -0.5249
H 0.6720 -1.7128 -1.4753
H -1.0313 -1.1972 -1.3776
H -2.1403 -0.7866 0.7366
H -2.4287 -1.3246 4.1562

### C[Si](C)(C)CC(=O)/C=C(\O)CF, C8H15FO2Si

Harmonic vibrations (cm^-1): 17, 41, 57, 100, 138, 140, 148, 161, 169, 171, 179, 193, 217, 228, 257, 293, 396, 470, 530, 552, 582, 643, 678, 680, 702, 710, 727, 739, 791, 825, 830, 873, 877, 880, 945, 959, 968, 1046, 1087, 1111, 1144, 1193, 1267, 1274, 1291, 1293, 1300, 1381, 1418, 1449, 1456, 1459, 1459, 1469, 1470, 1475, 1479, 1500, 1649, 1700, 3026, 3028, 3030, 3050, 3064, 3108, 3110, 3112, 3114, 3114, 3116, 3117, 3120, 3125, 3240
Zero-point energy: 136.8 kcal/mol
Entropy at 298.15 K (vibrations below 60 cm^-1 counted as 60): 523.2 J/(mol K)
Rotational constants (GHz): 1.352, 0.402, 0.353

27
C8H15FO2Si
C 0.0995 1.7099 1.1880
Si 1.5249 0.9133 0.2856
C 2.7018 2.2187 -0.3397
C 2.4063 -0.2960 1.3929
C 0.8687 -0.0228 -1.2316
C -0.1196 -1.0666 -0.8498
O 0.2608 -2.2075 -0.5356
C -1.5250 -0.7081 -0.8012
C -2.4412 -1.6297 -0.4197
O -2.1414 -2.8744 -0.0761
C -3.9125 -1.3756 -0.3404
F -4.2094 -0.0696 -0.6579
H -0.6067 0.9638 1.5545
H 0.4617 2.2783 2.0461
H -0.4483 2.3971 0.5413
H 3.1351 2.7749 0.4932
H 3.5218 1.7742 -0.9050
H 2.1944 2.9340 -0.9883
H 1.7561 -1.1296 1.6594
H 3.2859 -0.7099 0.8986
H 2.7344 0.1905 2.3130
H 0.4258 0.7025 -1.9162
H 1.7236 -0.5016 -1.7106
H -1.8513 0.2833 -1.0671
H -1.1503 -2.9349 -0.1674
H -4.2626 -1.5812 0.6708
H -4.4324 -2.0331 -1.0367